Computed bonds broken and formed (isolated molecules, 298.15 K, bond dissociation enthalpies in kJ/mol, ±2 kJ/mol):

C=CCC(O)(C#N)CC + hydrogen ([H][H]) -> CCC(O)C#N + propene (C=CC): ΔH -17.3 kJ/mol
  broken: C-C in C=CCC(O)(C#N)CC 271.9, H-H in hydrogen ([H][H]) 435.4
  formed: C-H in CCC(O)C#N 359.0, C-H in propene (C=CC) 365.6